Tautomeric equilibria, calculated (isolated molecules, 298.15 K, from a machine-learned potential, ±0.018 eV):

tautomer A: tautomer B, ΔH (A to B) (eV), ΔG (A to B) (eV), B at equilibrium (%)
- [N-]=[N+]=NC(=O)CC(=N)O: [N-]=[N+]=NC(=O)CC(N)=O, -0.557, -0.559, >99
- [N-]=[N+]=NC(=O)C=C(N)O: [N-]=[N+]=NC(=O)CC(N)=O, -0.187, -0.224, >99
- [N-]=[N+]=NC(O)=CC(N)=O: [N-]=[N+]=NC(=O)CC(N)=O, -0.771, -0.755, >99
- [N-]=[N+]=NC(O)=CC(=N)O: [N-]=[N+]=NC(=O)CC(N)=O, -0.810, -0.857, >99